## Heats of reaction, calculated (isolated molecules, 298.15 K, from a machine-learned potential, ±3 kJ/mol)

reaction,type,heat of reaction (kJ/mol),ΔG (kJ/mol)
COc1nnc(C(C)(C)C)cc1Cl + Cl → COc1ccc(C(C)(C)C)nn1 + ClCl,reverse of the chlorination of the aromatic ring,114.7,111.7
CC(C)(C)c1ccc(OCCl)nn1 + Cl → COc1ccc(C(C)(C)C)nn1 + ClCl,reverse of the chlorination of a saturated carbon,120.8,117.4
COc1cc([N+](=O)[O-])c(C(C)(C)C)nn1 + O → COc1ccc(C(C)(C)C)nn1 + O[N+](=O)[O-],reverse of the nitration of the aromatic ring with nitric acid,87.1,81.3
COc1cc(Cl)c(C(C)(C)C)nn1 + Cl → COc1ccc(C(C)(C)C)nn1 + ClCl,reverse of the chlorination of the aromatic ring,106.6,103.7